# Computed conformers (isolated molecules, atoms numbered as in the SMILES, hydrogens last, from a machine-learned potential, ±0.004 eV)

## OC/N=C\S

conformer	shape	relative energy (eV)
1	H6-O1-C2-N3 -39°; O1-C2-N3-C4 -169°; N3-C4-S5-H10 178°	0.000
2	H6-O1-C2-N3 -30°; O1-C2-N3-C4 -173°; N3-C4-S5-H10 -2°	0.029
3	H6-O1-C2-N3 -62°; O1-C2-N3-C4 -63°; N3-C4-S5-H10 16°	0.031
4	H6-O1-C2-N3 -68°; O1-C2-N3-C4 -48°; N3-C4-S5-H10 -165°	0.049

10
OC/N=C\S conformer 1, 0.000 eV
O -0.9413 2.1072 -0.5832
C -0.2343 1.0749 0.0449
N -0.2521 -0.1203 -0.7667
C 0.1636 -1.2013 -0.2589
S 0.7655 -1.3752 1.3966
H -0.7450 2.0474 -1.5211
H 0.8110 1.3581 0.2217
H -0.7183 0.9062 1.0104
H 0.1730 -2.1061 -0.8550
H 0.9780 -2.6910 1.3114

10
OC/N=C\S conformer 2, 0.029 eV
O 1.6610 0.0450 -1.4470
C 0.8312 0.1285 -0.3210
N -0.4716 -0.4068 -0.6244
C -1.4154 -0.3087 0.2126
S -1.4513 0.4286 1.8164
H 1.3698 -0.7239 -1.9431
H 1.2596 -0.4308 0.5210
H 0.7736 1.1866 -0.0508
H -2.3839 -0.7290 -0.0382
H -0.1728 0.8105 1.8742

10
OC/N=C\S conformer 3, 0.031 eV
O 0.3709 -1.1373 0.9823
C -0.5274 -0.9076 -0.0870
N -0.0007 -0.0335 -1.1188
C 0.2847 1.1667 -0.8183
S 0.1997 2.0213 0.7222
H 1.1510 -1.5672 0.6245
H -0.8030 -1.8479 -0.5595
H -1.4159 -0.4585 0.3627
H 0.6264 1.8269 -1.6096
H 0.1142 0.9371 1.5015

10
OC/N=C\S conformer 4, 0.049 eV
O 0.6149 1.0868 1.1003
C 1.1642 -0.0667 0.4995
N 0.6048 -0.3890 -0.8013
C -0.6549 -0.3988 -0.9347
S -1.8684 -0.0053 0.2937
H 0.8854 1.8483 0.5823
H 2.2409 0.0359 0.3801
H 0.9556 -0.8895 1.1854
H -1.0704 -0.6760 -1.8972
H -2.8720 -0.5457 -0.4082

## OC/N=C\c1ccc(F)cc1

conformer	shape	relative energy (eV)
1	H12-O1-C2-N3 31°; O1-C2-N3-C4 153°; N3-C4-C5-C6 -152°	0.000
2	H12-O1-C2-N3 -54°; O1-C2-N3-C4 -92°; N3-C4-C5-C6 -145°	0.022
3	H12-O1-C2-N3 -174°; O1-C2-N3-C4 157°; N3-C4-C5-C6 -151°	0.159

19
OC/N=C\c1ccc(F)cc1 conformer 1, 0.000 eV
O 1.6745 2.2862 2.6812
C 1.0260 1.2147 2.0459
N -0.3345 1.5941 1.7564
C -0.9931 1.0889 0.7906
C -0.6131 0.0563 -0.1945
C -1.2329 0.1120 -1.4472
C -0.9355 -0.8087 -2.4406
C -0.0240 -1.8092 -2.1525
F 0.2654 -2.7114 -3.0993
C 0.5873 -1.9202 -0.9171
C 0.2907 -0.9794 0.0605
H 0.9965 2.7476 3.1817
H 1.0078 0.3352 2.7000
H 1.6078 0.9822 1.1515
H -1.9913 1.4974 0.6413
H -1.9536 0.8941 -1.6452
H -1.3991 -0.7682 -3.4144
H 1.2756 -2.7307 -0.7315
H 0.7454 -1.0809 1.0332

19
OC/N=C\c1ccc(F)cc1 conformer 2, 0.022 eV
O -2.3325 -1.7109 -1.1142
C -2.4335 -0.9320 0.0594
N -2.4324 0.4859 -0.2592
C -1.3275 1.1239 -0.2793
C 0.0577 0.6592 -0.0416
C 0.9325 1.5445 0.5949
C 2.2495 1.1919 0.8528
C 2.6854 -0.0531 0.4356
F 3.9583 -0.4026 0.6713
C 1.8615 -0.9430 -0.2289
C 0.5409 -0.5829 -0.4666
H -3.0387 -1.4324 -1.7029
H -1.5974 -1.2281 0.6937
H -3.3681 -1.1413 0.5792
H -1.4081 2.1912 -0.4835
H 0.5731 2.5186 0.9001
H 2.9322 1.8608 1.3545
H 2.2549 -1.8935 -0.5570
H -0.1079 -1.2560 -1.0083

19
OC/N=C\c1ccc(F)cc1 conformer 3, 0.159 eV
O 2.8392 2.4696 -1.0981
C 1.7649 1.8378 -0.4353
N 0.6301 1.9753 -1.3003
C -0.3624 1.1809 -1.2334
C -0.6232 0.0284 -0.3440
C -1.4300 -0.9955 -0.8514
C -1.7244 -2.1233 -0.0998
C -1.2205 -2.2010 1.1863
F -1.5044 -3.2807 1.9280
C -0.4464 -1.1976 1.7393
C -0.1467 -0.0831 0.9654
H 3.6333 2.3163 -0.5834
H 1.5523 2.3456 0.5125
H 2.0054 0.7869 -0.2323
H -1.1436 1.3501 -1.9730
H -1.8253 -0.9061 -1.8547
H -2.3359 -2.9241 -0.4872
H -0.0956 -1.2924 2.7560
H 0.4333 0.7129 1.4054

## OC/N=C/c1ccccc1

conformer	shape	relative energy (eV)
1	H11-O1-C2-N3 46°; O1-C2-N3-C4 127°; N3-C4-C5-C6 0°	0.000
2	H11-O1-C2-N3 178°; O1-C2-N3-C4 -1°; N3-C4-C5-C6 180°	0.013
3	H11-O1-C2-N3 180°; O1-C2-N3-C4 180°; N3-C4-C5-C6 0°	0.184

19
OC/N=C/c1ccccc1 conformer 1, 0.000 eV
O -2.2502 3.0621 -1.6412
C -1.8606 1.7709 -2.0348
N -0.7743 1.3011 -1.2047
C -0.9239 0.1710 -0.6417
C 0.1034 -0.4335 0.2158
C 1.3183 0.2126 0.4594
C 2.2676 -0.3823 1.2753
C 2.0153 -1.6249 1.8562
C 0.8090 -2.2711 1.6180
C -0.1438 -1.6755 0.7983
H -1.4449 3.5735 -1.5295
H -2.7535 1.1451 -1.9565
H -1.5075 1.7656 -3.0699
H -1.8421 -0.4135 -0.7725
H 1.4961 1.1747 0.0012
H 3.2073 0.1186 1.4609
H 2.7589 -2.0856 2.4912
H 0.6100 -3.2334 2.0673
H -1.0850 -2.1753 0.6073

19
OC/N=C/c1ccccc1 conformer 2, 0.013 eV
O 1.1280 -0.9851 -3.3420
C 2.0740 -0.3945 -2.4656
N 1.5222 -0.0661 -1.1875
C 0.2920 -0.3017 -0.9651
C -0.3317 0.0252 0.3258
C -1.6842 -0.2544 0.5136
C -2.3077 0.0509 1.7192
C -1.5777 0.6383 2.7447
C -0.2230 0.9168 2.5638
C 0.3981 0.6133 1.3625
H 1.5597 -1.1417 -4.1830
H 2.4657 0.5320 -2.8939
H 2.9115 -1.0750 -2.2912
H -0.3545 -0.7498 -1.7189
H -2.2479 -0.7126 -0.2892
H -3.3569 -0.1684 1.8561
H -2.0584 0.8782 3.6827
H 0.3445 1.3713 3.3636
H 1.4462 0.8233 1.2044

19
OC/N=C/c1ccccc1 conformer 3, 0.184 eV
O -2.8321 -0.6620 2.9674
C -2.2597 -1.3096 1.8548
N -1.2964 -0.4001 1.2895
C -0.6575 -0.8066 0.2688
C 0.3506 0.0205 -0.4057
C 0.6527 1.3064 0.0508
C 1.6090 2.0655 -0.6042
C 2.2731 1.5522 -1.7181
C 1.9763 0.2749 -2.1756
C 1.0165 -0.4883 -1.5192
H -3.4801 -1.2535 3.3538
H -3.0276 -1.5469 1.1105
H -1.7622 -2.2359 2.1623
H -0.8230 -1.7999 -0.1675
H 0.1284 1.6863 0.9158
H 1.8418 3.0596 -0.2497
H 3.0188 2.1483 -2.2248
H 2.4893 -0.1258 -3.0381
H 0.7819 -1.4851 -1.8709